# Computed reaction energies (gas phase, 298.15 K, ±0.03 eV)

| reaction | heat of reaction (eV) | Gibbs energy of reaction (eV) |
| --- | --- | --- |
| NC(=O)N1CCC2CCCC21C(=O)O -> NC(=O)N1CCC2CCCC21 + O=C=O | -0.109 | -0.619 |
| NC(=O)N1CCC2CCCC21C(=O)O + CN -> CNC(=O)C12CCCC1CCN2C(N)=O + O | -0.353 | -0.330 |
| NC(=O)N1CCC2CCCC21C(=O)O + ClCl -> NC(=O)N1CCC2CCC(Cl)C21C(=O)O + Cl | -1.203 | -1.175 |
| NC(=O)N1CCC2CCCC21C(=O)O + CO -> COC(=O)C12CCCC1CCN2C(N)=O + O | -0.136 | -0.098 |
| CSCc1ncsn1 + OO -> CS(=O)Cc1ncsn1 + O | -2.232 | -2.166 |
| CSCc1ncsn1 + ClCl -> CSCc1nsc(Cl)n1 + Cl | -1.149 | -1.124 |
| CSCc1ncsn1 + ClCl -> CSC(Cl)c1ncsn1 + Cl | -1.114 | -1.082 |